## Bonds broken and formed (calculated, gas phase, 298.15 K, bond dissociation enthalpies in kcal/mol, ±0.5 kcal/mol)

O=[N+]([O-])C=CCc1ccco1 + C → CC=C[N+](=O)[O-] + Cc1ccco1: ΔH 1.1 kcal/mol
  broken: C-C in O=[N+]([O-])C=CCc1ccco1 89.1, C-H in C 104.7
  formed: C-C in CC=C[N+](=O)[O-] 105.7, C-H in Cc1ccco1 87.0